**Conformers (calculated, gas phase, atoms numbered as in the SMILES, hydrogens last, ±0.1 kcal/mol)**

**CC(C)(C)/C=C/[C@@H](O)c1ccc(C(F)(F)F)cc1**

{"conformer": "1", "shape": "C1-C2-C5-C6 3°; C5-C6-C7-O8 121°; C6-C7-O8-H31 -51°; C6-C7-C9-C10 69°; C11-C12-C13-F14 -155°", "energy_above_the_lowest_kcal_per_mol": 0.00}
{"conformer": "2", "shape": "C1-C2-C5-C6 123°; C5-C6-C7-O8 119°; C6-C7-O8-H31 -51°; C6-C7-C9-C10 -119°; C11-C12-C13-F14 66°", "energy_above_the_lowest_kcal_per_mol": 0.04}
{"conformer": "3", "shape": "C1-C2-C5-C6 4°; C5-C6-C7-O8 121°; C6-C7-O8-H31 -51°; C6-C7-C9-C10 74°; C11-C12-C13-F14 126°", "energy_above_the_lowest_kcal_per_mol": 0.09}
{"conformer": "4", "shape": "C1-C2-C5-C6 1°; C5-C6-C7-O8 125°; C6-C7-O8-H31 175°; C6-C7-C9-C10 97°; C11-C12-C13-F14 90°", "energy_above_the_lowest_kcal_per_mol": 1.00}
{"conformer": "5", "shape": "C1-C2-C5-C6 1°; C5-C6-C7-O8 -112°; C6-C7-O8-H31 37°; C6-C7-C9-C10 72°; C11-C12-C13-F14 -84°", "energy_above_the_lowest_kcal_per_mol": 1.25}

**CC(C)(C)/C=C/[C@@H](O)c1ccc([N+](=O)[O-])cc1**

{"conformer": "1", "shape": "C1-C2-C5-C6 123°; C5-C6-C7-O8 119°; C6-C7-O8-H30 -50°; C6-C7-C9-C10 -118°; C11-C12-N13-O14 -180°", "energy_above_the_lowest_kcal_per_mol": 0.00}
{"conformer": "2", "shape": "C1-C2-C5-C6 120°; C5-C6-C7-O8 116°; C6-C7-O8-H30 -50°; C6-C7-C9-C10 -117°; C11-C12-N13-O14 0°", "energy_above_the_lowest_kcal_per_mol": 0.01}
{"conformer": "3", "shape": "C1-C2-C5-C6 123°; C5-C6-C7-O8 125°; C6-C7-O8-H30 177°; C6-C7-C9-C10 98°; C11-C12-N13-O14 -179°", "energy_above_the_lowest_kcal_per_mol": 1.21}
{"conformer": "4", "shape": "C1-C2-C5-C6 0°; C5-C6-C7-O8 112°; C6-C7-O8-H30 45°; C6-C7-C9-C10 46°; C11-C12-N13-O14 -180°", "energy_above_the_lowest_kcal_per_mol": 1.65}
{"conformer": "5", "shape": "C1-C2-C5-C6 3°; C5-C6-C7-O8 -114°; C6-C7-O8-H30 -37°; C6-C7-C9-C10 83°; C11-C12-N13-O14 -179°", "energy_above_the_lowest_kcal_per_mol": 1.97}

**CC(C)(C)/C=C\[C@@H](O)c1ccc([N+](=O)[O-])cc1**

{"conformer": "1", "shape": "C1-C2-C5-C6 -175°; C5-C6-C7-O8 109°; C6-C7-O8-H30 -47°; C6-C7-C9-C10 61°; C11-C12-N13-O14 180°", "energy_above_the_lowest_kcal_per_mol": 0.00}
{"conformer": "2", "shape": "C1-C2-C5-C6 63°; C5-C6-C7-O8 115°; C6-C7-O8-H30 -49°; C6-C7-C9-C10 54°; C11-C12-N13-O14 -2°", "energy_above_the_lowest_kcal_per_mol": 0.03}
{"conformer": "3", "shape": "C1-C2-C5-C6 118°; C5-C6-C7-O8 124°; C6-C7-O8-H30 -51°; C6-C7-C9-C10 62°; C11-C12-N13-O14 2°", "energy_above_the_lowest_kcal_per_mol": 0.58}
{"conformer": "4", "shape": "C1-C2-C5-C6 -64°; C5-C6-C7-O8 116°; C6-C7-O8-H30 50°; C6-C7-C9-C10 -146°; C11-C12-N13-O14 1°", "energy_above_the_lowest_kcal_per_mol": 1.12}

**CC(C)(C)/C=C/[C@@H](O)c1ccncc1**

{"conformer": "1", "shape": "C1-C2-C5-C6 122°; C5-C6-C7-O8 118°; C6-C7-O8-H27 -50°; C6-C7-C9-C10 -117°", "energy_above_the_lowest_kcal_per_mol": 0.00}
{"conformer": "2", "shape": "C1-C2-C5-C6 122°; C5-C6-C7-O8 124°; C6-C7-O8-H27 176°; C6-C7-C9-C10 -90°", "energy_above_the_lowest_kcal_per_mol": 1.05}
{"conformer": "3", "shape": "C1-C2-C5-C6 122°; C5-C6-C7-O8 126°; C6-C7-O8-H27 174°; C6-C7-C9-C10 97°", "energy_above_the_lowest_kcal_per_mol": 1.09}
{"conformer": "4", "shape": "C1-C2-C5-C6 1°; C5-C6-C7-O8 -2°; C6-C7-O8-H27 175°; C6-C7-C9-C10 116°", "energy_above_the_lowest_kcal_per_mol": 1.19}
{"conformer": "5", "shape": "C1-C2-C5-C6 -1°; C5-C6-C7-O8 -10°; C6-C7-O8-H27 -54°; C6-C7-C9-C10 -101°", "energy_above_the_lowest_kcal_per_mol": 1.36}